# Enthalpies of isomers (computed, isolated molecules, 298.15 K)

## C11H12F3P (±0.7 kcal/mol)

| isomer | enthalpy above the lowest of these (kcal/mol) |
| --- | --- |
| CP(C)/C=C/c1ccc(C(F)(F)F)cc1 | 0.0 |
| C=C(C)[P@@H]Cc1ccc(C(F)(F)F)cc1 | 6.9 |
| C=C(C)C[P@@H]c1ccc(C(F)(F)F)cc1 | 7.6 |
| FC(F)(F)c1ccc(C[P@@H]C2CC2)cc1 | 14.4 |

## C16H23N5O2S (±0.3 kcal/mol)

| isomer | enthalpy above the lowest of these (kcal/mol) |
| --- | --- |
| C#CC[C@@H](C)[C@](C#C)(NCCO)[C@]1(Nc2cnon2)CNCSC1 | 0.0 |
| C#CC[C@@H](C)[C@](C#C)(NCCO)[C@@]1(Nc2cnon2)CNCSC1 | 2.5 |
| C#CC[C@@H](C)[C@@](C#C)(NCCO)[C@@]1(Nc2cnon2)CNCSC1 | 3.8 |

## C4H7FN2O (±0.18 kcal/mol)

| isomer | enthalpy above the lowest of these (kcal/mol) |
| --- | --- |
| NC(=O)C/N=C/CF | 0.0 |
| NC(=O)C/N=C\CF | 1.8 |

## C4H7OP (±0.16 kcal/mol)

| isomer | enthalpy above the lowest of these (kcal/mol) |
| --- | --- |
| P/C=C/[C@@H]1CO1 | 0.0 |
| P/C=C\[C@@H]1CO1 | 0.6 |

## C10H11ClF3N (±0.7 kcal/mol)

| isomer | enthalpy above the lowest of these (kcal/mol) |
| --- | --- |
| NC[C@@H](Cl)Cc1ccc(C(F)(F)F)cc1 | 0.0 |
| NC[C@@H](CC(F)(F)F)c1ccc(Cl)cc1 | 1.1 |
| NC[C@@H](CCl)c1ccc(C(F)(F)F)cc1 | 3.2 |

## C9H16O3 (±0.2 kcal/mol)

| isomer | enthalpy above the lowest of these (kcal/mol) |
| --- | --- |
| COC(=O)[C@@H]1CCCC[C@H]1CO | 0.0 |
| COC(=O)[C@@H]1CCCC[C@@H]1CO | 2.5 |